**Enthalpies of isomers (calculated, isolated molecules, 298.15 K)**

**C11H14S (±0.2 kcal/mol)**

isomer,enthalpy above the lowest of these (kcal/mol)
SC/C=C/CCc1ccccc1,0.0
SC/C=C\CCc1ccccc1,1.1

**C12H18NO3P (±0.7 kcal/mol)**

isomer,enthalpy above the lowest of these (kcal/mol)
CNCOC(=O)C[P@](C)c1ccc(CO)cc1,0.0
CC[C@]1(O)COc2cc(P(C)C)cc(NO)c21,35.4

**C4H7F3N2OS (±0.5 kcal/mol)**

isomer,enthalpy above the lowest of these (kcal/mol)
O=C(NCS)NCC(F)(F)F,0.0
N[C@H](S)C(=O)NCC(F)(F)F,5.1
N[C@H](C(=O)NCS)C(F)(F)F,7.4
CCNC(=S)NOC(F)(F)F,45.7

**C9H14N4O2Si (±0.7 kcal/mol)**

isomer,enthalpy above the lowest of these (kcal/mol)
C[Si](C)(C)N(C=O)c1nc(N)ncc1C=O,0.0
C#CN(C(=O)c1nnc(O)n1C)[Si](C)(C)C,62.6